# Enthalpies of isomers (computed, gas phase, 298.15 K)

## C11H17N5S (±3 kJ/mol)

isomer: enthalpy above the lowest of these (kJ/mol)
c1ncc(NC[C@H]2CS[C@@H]3CNCC[C@@H]23)nn1: 0
CN([C@H]1CC[C@H](N)S1)[C@H]1CCc2nnncc21: 83

## C14H23F3S (±1.2 kJ/mol)

C[C@H](C1CCCCC1)[C@@H]1CSC[C@H](C(F)(F)F)C1: 0
C[C@H](C1CCCCC1)[C@H]1CSC[C@@H](C(F)(F)F)C1: 1
C[C@H](C1CCCCC1)[C@H]1CSC[C@H](C(F)(F)F)C1: 13

## C11H22N2S (±3 kJ/mol)

CC(C)(C)[C@H]1N[C@H]2[C@H](CC[C@@H]2S)[C@H]1N: 0
CN[C@]12CCC[C@@H]1[C@@H](N(C)C)CSC2: 70
CN[C@]1(S)CCC[C@@H](NC2CC2)CC1: 143

## C15H21N3O2S (±1.3 kJ/mol)

CO[C@H]1CC[C@H]2CC[C@H](NC(=O)c3nccnc3SC)[C@H]21: 0
CO[C@H]1CC[C@@H]2CC[C@@H](NC(=O)c3nccnc3SC)[C@H]21: 33
CO[C@H]1CC[C@H]2CC[C@H](NC(=O)c3nccnc3SC)[C@@H]21: 34
CO[C@H]1CC[C@@H]2CC[C@H](NC(=O)c3nccnc3SC)[C@H]21: 35